Vibrations, calculated (isolated molecules, harmonic)

**C[C@H]([C@H]1[C@@H]2CCCCC[C@@H]2CN1CN)[C@H]1CO1, C14H26N2O**

Harmonic vibrations (cm^-1): 37, 54, 75, 79, 108, 125, 156, 184, 203, 218, 227, 246, 277, 286, 294, 308, 320, 351, 371, 390, 432, 488, 506, 527, 577, 598, 625, 653, 751, 778, 824, 844, 852, 858, 875, 892, 901, 919, 957, 962, 969, 974, 1006, 1016, 1029, 1048, 1062, 1064, 1085, 1094, 1111, 1116, 1132, 1148, 1152, 1168, 1171, 1182, 1189, 1196, 1215, 1228, 1236, 1243, 1270, 1277, 1291, 1305, 1308, 1320, 1321, 1354, 1357, 1362, 1368, 1382, 1384, 1385, 1397, 1399, 1402, 1407, 1409, 1416, 1425, 1445, 1483, 1488, 1491, 1501, 1504, 1506, 1510, 1517, 1518, 1536, 1670, 2888, 2895, 2947, 3010, 3010, 3016, 3018, 3020, 3021, 3028, 3046, 3056, 3061, 3066, 3069, 3072, 3076, 3084, 3090, 3109, 3116, 3120, 3135, 3210, 3510, 3597
Zero-point energy: 1034 kJ/mol
Entropy at 298.15 K (vibrations below 60 cm^-1 counted as 60): 544.3 J/(mol K)
Rotational constants (GHz): 0.502, 0.427, 0.259

**C[C@H]([C@@H]1[C@H]2CCCCC[C@H]2CN1CN)[C@H]1CO1, C14H26N2O**

Harmonic vibrations (cm^-1): 30, 60, 62, 72, 108, 127, 141, 185, 187, 241, 246, 258, 275, 284, 296, 313, 320, 340, 352, 387, 434, 479, 502, 510, 550, 602, 617, 634, 750, 792, 830, 844, 856, 862, 876, 896, 910, 922, 952, 963, 968, 973, 992, 1014, 1023, 1048, 1059, 1083, 1085, 1094, 1115, 1121, 1136, 1151, 1153, 1157, 1173, 1174, 1197, 1209, 1214, 1229, 1237, 1249, 1270, 1277, 1293, 1306, 1307, 1316, 1324, 1329, 1354, 1363, 1368, 1378, 1384, 1385, 1398, 1400, 1402, 1406, 1411, 1413, 1424, 1466, 1487, 1488, 1491, 1500, 1503, 1505, 1509, 1514, 1518, 1538, 1670, 2890, 2896, 2948, 3010, 3014, 3015, 3018, 3022, 3028, 3033, 3035, 3047, 3059, 3061, 3067, 3070, 3072, 3079, 3094, 3105, 3107, 3120, 3126, 3199, 3507, 3594
Zero-point energy: 1034 kJ/mol
Entropy at 298.15 K (vibrations below 60 cm^-1 counted as 60): 547.5 J/(mol K)
Rotational constants (GHz): 0.638, 0.331, 0.260

**COn1ccc(=O)cc1, C6H7NO2**

Harmonic vibrations (cm^-1): 68, 92, 149, 196, 385, 387, 427, 436, 475, 516, 648, 692, 752, 787, 820, 850, 955, 963, 1017, 1026, 1091, 1179, 1181, 1217, 1231, 1259, 1356, 1435, 1469, 1492, 1512, 1514, 1577, 1655, 1703, 3041, 3122, 3167, 3216, 3217, 3231, 3233
Zero-point energy: 327 kJ/mol
Entropy at 298.15 K (vibrations below 60 cm^-1 counted as 60): 372.9 J/(mol K)
Rotational constants (GHz): 4.709, 1.051, 0.914